Enthalpies of isomers (calculated, gas phase, 298.15 K)

**C6H6N8O2 (±0.3 kcal/mol)**

isomer	relative enthalpy (kcal/mol)
COC(=O)c1nc(/N=C/c2nnn[nH]2)n[nH]1	0.0
COC(=O)c1nc(/N=C\c2nnn[nH]2)n[nH]1	1.6

**C12H15FO (±0.6 kcal/mol)**

isomer	relative enthalpy (kcal/mol)
COc1ccc([C@H]2CC[C@@H]2CF)cc1	21.4
FC[C@H]1CC[C@@H](Oc2ccccc2)C1	0.0
OCC[C@H]1CC[C@@H]1c1ccc(F)cc1	12.6
COc1ccc([C@H]2CC[C@@H](F)C2)cc1	0.3

**C12H17FSi (±0.6 kcal/mol)**

isomer	relative enthalpy (kcal/mol)
C[Si](C)(C)C/C=C/c1ccc(F)cc1	0.0
C[Si](C)(C)/C=C/Cc1ccc(F)cc1	3.3
C[Si](C)(C)[C@H]1C[C@@H]1c1ccc(F)cc1	8.5

**C6H6F4O2 (±0.2 kcal/mol)**

isomer	relative enthalpy (kcal/mol)
O=C(/C=C(\O)C(F)(F)F)CCF	0.0
O=C(/C=C(/O)C(F)(F)F)CCF	12.7

**C6H5BrN2S (±0.5 kcal/mol)**

isomer	relative enthalpy (kcal/mol)
C=CSc1ccc(Br)nn1	21.2
C#CCCc1nc(Br)ns1	19.0
Brc1cnnc2c1CCS2	0.0

**C7H11F2NO (±0.2 kcal/mol)**

isomer	relative enthalpy (kcal/mol)
C=C[C@H](N/C=C/CO)C(F)F	0.1
C=C[C@H](N/C=C\CO)C(F)F	0.0

**C8H7NO3S (±0.6 kcal/mol)**

isomer	relative enthalpy (kcal/mol)
CS(=O)(=O)c1nc2ccccc2o1	48.2
NC(=O)c1cc(S)cc(C(=O)O)c1	0.0
O=C(O)c1cccc(S/C=N\O)c1	54.2
NC(=O)c1cc(S)ccc1C(=O)O	3.9

**C5H7Cl2N (±0.18 kcal/mol)**

isomer	relative enthalpy (kcal/mol)
C=C[C@H](Cl)N/C=C/Cl	3.2
C=C[C@H](Cl)N/C=C\Cl	0.0